Calculated reaction enthalpies from bond strengths (isolated molecules, 298.15 K, bond dissociation enthalpies in kJ/mol, machine-learned potential, ±2 kJ/mol)

CCC1CCN(C(C)C)C1 + Cl (hydrogen chloride) → CCC1CN(C(C)C)CC1Cl + [H][H] (hydrogen)
Broken: C-H in CCC1CCN(C(C)C)C1 408, Cl-H in Cl (hydrogen chloride) 431
Formed: C-Cl in CCC1CN(C(C)C)CC1Cl 347, H-H in [H][H] (hydrogen) 435
ΔH = 839 - 782 = 57 kJ/mol

CC(=O)c1nccc(C=O)n1 + F (hydrogen fluoride) → CC(=O)c1nccc(F)n1 + C=O (formaldehyde)
Broken: C-C in CC(=O)c1nccc(C=O)n1 382, F-H in F (hydrogen fluoride) 570
Formed: C-F in CC(=O)c1nccc(F)n1 525, C-H in C=O (formaldehyde) 368
ΔH = 952 - 893 = 59 kJ/mol